Conformers (calculated, gas phase, atoms numbered as in the SMILES, hydrogens last, ±0.4 kJ/mol)

C[C@@H]1C[C@](Cl)(C#N)[C@@](Cl)(Br)[C@H]1N:

conformer,shape,ΔE (kJ/mol)
1,C8-C11-N12-H20 -67°,0.00
2,C8-C11-N12-H20 56°,7.71
3,C8-C11-N12-H20 -161°,10.88
4,C8-C11-N12-H20 -75°,22.42

C[C@@H]1C[C@@H](Cl)C[C@H](C(C)(C)CS(C)(=O)=O)[C@@]1(Br)CN:

conformer,shape,ΔE (kJ/mol)
1,C6-C7-C8-C9 48°; C7-C8-C11-S12 -56°; C8-C11-S12-C13 -80°; C7-C16-C18-N19 -77°; C16-C18-N19-H43 -67°; C1 on C2 equatorial; Cl5 on C4 axial; C8 on C7 equatorial; Br17 on C16 axial; C18 on C16 equatorial,0.00
2,C6-C7-C8-C9 158°; C7-C8-C11-S12 165°; C8-C11-S12-C13 -87°; C7-C16-C18-N19 65°; C16-C18-N19-H43 -54°; C1 on C2 equatorial; Cl5 on C4 axial; C8 on C7 equatorial; Br17 on C16 axial; C18 on C16 equatorial,5.32
3,C6-C7-C8-C9 -167°; C7-C8-C11-S12 112°; C8-C11-S12-C13 -177°; C7-C16-C18-N19 61°; C16-C18-N19-H43 158°; C1 on C2 equatorial; Cl5 on C4 axial; C8 on C7 equatorial; Br17 on C16 axial; C18 on C16 equatorial,5.36
4,C6-C7-C8-C9 170°; C7-C8-C11-S12 -114°; C8-C11-S12-C13 175°; C7-C16-C18-N19 63°; C16-C18-N19-H43 145°; C1 on C2 equatorial; Cl5 on C4 axial; C8 on C7 equatorial; Br17 on C16 axial; C18 on C16 equatorial,8.69
5,C6-C7-C8-C9 -161°; C7-C8-C11-S12 -153°; C8-C11-S12-C13 -59°; C7-C16-C18-N19 59°; C16-C18-N19-H43 156°; C1 on C2 equatorial; Cl5 on C4 axial; C8 on C7 equatorial; Br17 on C16 axial; C18 on C16 equatorial,9.82

C[C@@H]1C[C@@H](Cl)C[C@H](C(C)(C)CS(C)(=O)=O)[C@]1(Br)CN:

conformer,shape,ΔE (kJ/mol)
1,C6-C7-C8-C9 -170°; C7-C8-C11-S12 170°; C8-C11-S12-C13 -85°; C7-C16-C18-N19 74°; C16-C18-N19-H43 70°; C1 on C2 equatorial; Cl5 on C4 axial; C8 on C7 equatorial; Br17 on C16 equatorial; C18 on C16 axial,0.00
2,C6-C7-C8-C9 75°; C7-C8-C11-S12 -171°; C8-C11-S12-C13 82°; C7-C16-C18-N19 -177°; C16-C18-N19-H43 -177°; C1 on C2 equatorial; Cl5 on C4 axial; C8 on C7 equatorial; Br17 on C16 equatorial; C18 on C16 axial,0.45
3,C6-C7-C8-C9 66°; C7-C8-C11-S12 -168°; C8-C11-S12-C13 -170°; C7-C16-C18-N19 -71°; C16-C18-N19-H43 45°; C1 on C2 equatorial; Cl5 on C4 axial; C8 on C7 equatorial; Br17 on C16 equatorial; C18 on C16 axial,3.43
4,C6-C7-C8-C9 179°; C7-C8-C11-S12 49°; C8-C11-S12-C13 169°; C7-C16-C18-N19 -176°; C16-C18-N19-H43 -61°,10.63
5,C6-C7-C8-C9 157°; C7-C8-C11-S12 176°; C8-C11-S12-C13 177°; C7-C16-C18-N19 174°; C16-C18-N19-H43 -58°; C1 on C2 axial; Cl5 on C4 equatorial; C8 on C7 axial; Br17 on C16 axial; C18 on C16 equatorial,12.74

C[C@@H]1C[C@H](Cl)C[C@@H](C(C)(C)CS(C)(=O)=O)[C@@]1(Br)CN:

conformer,shape,ΔE (kJ/mol)
1,C6-C7-C8-C9 55°; C7-C8-C11-S12 -166°; C8-C11-S12-C13 -169°; C7-C16-C18-N19 70°; C16-C18-N19-H43 -96°,0.00
2,C6-C7-C8-C9 42°; C7-C8-C11-S12 -104°; C8-C11-S12-C13 168°; C7-C16-C18-N19 -44°; C16-C18-N19-H43 -172°; C1 on C2 equatorial; Cl5 on C4 equatorial; C8 on C7 axial; Br17 on C16 axial; C18 on C16 equatorial,0.33
3,C6-C7-C8-C9 -41°; C7-C8-C11-S12 173°; C8-C11-S12-C13 -84°; C7-C16-C18-N19 83°; C16-C18-N19-H43 81°; C1 on C2 equatorial; Cl5 on C4 equatorial; C8 on C7 axial; Br17 on C16 axial; C18 on C16 equatorial,2.85
4,C6-C7-C8-C9 162°; C7-C8-C11-S12 167°; C8-C11-S12-C13 -84°; C7-C16-C18-N19 -43°; C16-C18-N19-H43 173°; C1 on C2 equatorial; Cl5 on C4 equatorial; C8 on C7 axial; Br17 on C16 axial; C18 on C16 equatorial,5.02
5,C6-C7-C8-C9 -149°; C7-C8-C11-S12 168°; C8-C11-S12-C13 168°; C7-C16-C18-N19 -55°; C16-C18-N19-H43 -77°; C1 on C2 equatorial; Cl5 on C4 equatorial; C8 on C7 axial; Br17 on C16 axial; C18 on C16 equatorial,6.44

C[C@@H]1C[C@@](F)([C@H](C)[C@@H]2COC[C@H]2[N+](=O)[O-])N[C@@H](P(C)C)N1:

conformer,shape,ΔE (kJ/mol)
1,C3-C4-C6-C7 -180°; C4-C6-C8-C9 -175°; C11-C12-N13-O14 99°; N16-C17-P18-C19 78°; C1 on C2 axial; F5 on C4 axial; C6 on C4 equatorial; P18 on C17 equatorial,0.00
2,C3-C4-C6-C7 61°; C4-C6-C8-C9 -70°; C11-C12-N13-O14 71°; N16-C17-P18-C19 75°; C1 on C2 axial; F5 on C4 axial; C6 on C4 equatorial; P18 on C17 equatorial,5.01
3,C3-C4-C6-C7 -177°; C4-C6-C8-C9 -170°; C11-C12-N13-O14 -107°; N16-C17-P18-C19 39°,7.68
4,C3-C4-C6-C7 -72°; C4-C6-C8-C9 48°; C11-C12-N13-O14 61°; N16-C17-P18-C19 75°; hydrogen bond N16-H···O10 1.97 Å,7.91
5,C3-C4-C6-C7 -61°; C4-C6-C8-C9 -171°; C11-C12-N13-O14 124°; N16-C17-P18-C19 69°; hydrogen bond N16-H···O14 2.15 Å,10.16

C[C@@H]1C[C@@](F)([C@H](C)[C@H]2COC[C@H]2[N+](=O)[O-])N[C@H](P(C)C)N1:

conformer,shape,ΔE (kJ/mol)
1,C3-C4-C6-C7 -51°; C4-C6-C8-C9 139°; C11-C12-N13-O14 54°; N16-C17-P18-C19 62°; C1 on C2 equatorial; F5 on C4 equatorial; C6 on C4 axial; P18 on C17 equatorial,0.00
2,C3-C4-C6-C7 60°; C4-C6-C8-C9 179°; C11-C12-N13-O14 80°; N16-C17-P18-C19 -87°,10.73
3,C3-C4-C6-C7 -51°; C4-C6-C8-C9 141°; C11-C12-N13-O14 53°; N16-C17-P18-C19 49°; C1 on C2 equatorial; F5 on C4 equatorial; C6 on C4 axial; P18 on C17 equatorial,12.62
4,C3-C4-C6-C7 65°; C4-C6-C8-C9 102°; C11-C12-N13-O14 -149°; N16-C17-P18-C19 166°,13.84
5,C3-C4-C6-C7 -31°; C4-C6-C8-C9 -179°; C11-C12-N13-O14 104°; N16-C17-P18-C19 59°; C1 on C2 equatorial; F5 on C4 equatorial; C6 on C4 axial; P18 on C17 equatorial,20.23